Reaction enthalpies from bond strengths, computed (isolated molecules, 298.15 K, bond dissociation enthalpies in kJ/mol, ±2 kJ/mol)

CC(=O)Oc1cccc(C(=O)OC[N+](=O)[O-])c1 + hydrogen fluoride, F → fluoromethane, CF + O=COc1cccc(C(=O)OC[N+](=O)[O-])c1: ΔH 91 kJ/mol
  broken: C-C in CC(=O)Oc1cccc(C(=O)OC[N+](=O)[O-])c1 400, F-H in hydrogen fluoride, F 570
  formed: C-F in fluoromethane, CF 461, C-H in O=COc1cccc(C(=O)OC[N+](=O)[O-])c1 418

COC(=O)CC(C)(C)Br + chlorine, ClCl → hydrogen chloride, Cl + COC(=O)C(Cl)C(C)(C)Br: ΔH -106 kJ/mol
  broken: H-C in COC(=O)CC(C)(C)Br 397, Cl-Cl in chlorine, ClCl 242
  formed: H-Cl in hydrogen chloride, Cl 431, C-Cl in COC(=O)C(Cl)C(C)(C)Br 314

CC1=NNCC1 + hydrogen chloride, Cl → CC1=NNCC1Cl + hydrogen, [H][H]: ΔH 62 kJ/mol
  broken: C-H in CC1=NNCC1 344, Cl-H in hydrogen chloride, Cl 431
  formed: C-Cl in CC1=NNCC1Cl 278, H-H in hydrogen, [H][H] 435

CN(CS)C(=O)CC(=O)O + water, O → O=C(O)O + CC(=O)N(C)CS: ΔH -10 kJ/mol
  broken: C-C in CN(CS)C(=O)CC(=O)O 373, O-H in water, O 496
  formed: C-O in O=C(O)O 465, C-H in CC(=O)N(C)CS 414